## Conformers (computed, isolated molecules, atoms numbered as in the SMILES, hydrogens last, ±0.4 kJ/mol)

### C[S@](=O)C/C(O)=C\F

conformer	shape	energy above the lowest (kJ/mol)
1	C1-S2-C4-C5 63°; S2-C4-C5-O6 63°; C4-C5-O6-H14 -39°; hydrogen bond O6-H···O3 1.85 Å	0.00
2	C1-S2-C4-C5 165°; S2-C4-C5-O6 -66°; C4-C5-O6-H14 37°; hydrogen bond O6-H···O3 1.89 Å	6.64
3	C1-S2-C4-C5 -74°; S2-C4-C5-O6 -78°; C4-C5-O6-H14 176°	26.31
4	C1-S2-C4-C5 -70°; S2-C4-C5-O6 92°; C4-C5-O6-H14 180°	27.52
5	C1-S2-C4-C5 176°; S2-C4-C5-O6 71°; C4-C5-O6-H14 -171°	29.93

### NC[C@@H]1CC[C@@H](C2CC2)CC1

conformer	shape	energy above the lowest (kJ/mol)
1	H12-N1-C2-C3 61°; N1-C2-C3-C4 -62°; C5-C6-C7-C8 -83°; C2 on C3 equatorial; C7 on C6 equatorial	0.00
2	H12-N1-C2-C3 -172°; N1-C2-C3-C4 -63°; C5-C6-C7-C8 -83°; C2 on C3 equatorial; C7 on C6 equatorial	0.13
3	H12-N1-C2-C3 -168°; N1-C2-C3-C4 64°; C5-C6-C7-C8 -84°; C2 on C3 equatorial; C7 on C6 equatorial	2.30
4	H12-N1-C2-C3 59°; N1-C2-C3-C4 63°; C5-C6-C7-C8 -83°; C2 on C3 equatorial; C7 on C6 equatorial	2.31
5	H12-N1-C2-C3 57°; N1-C2-C3-C4 -175°; C5-C6-C7-C8 79°; C2 on C3 equatorial; C7 on C6 equatorial	7.07

### NS(=O)(=O)c1c([N+](=O)[O-])csc1Cl

conformer	shape	energy above the lowest (kJ/mol)
1	H14-N1-S2-O3 41°; N1-S2-C5-C6 -78°; C5-C6-N7-O8 -151°; hydrogen bond N1-H···O9 2.13 Å	0.00
2	H14-N1-S2-O3 112°; N1-S2-C5-C6 -79°; C5-C6-N7-O8 26°; hydrogen bond N1-H···O8 2.26 Å	3.29
3	H14-N1-S2-O3 -43°; N1-S2-C5-C6 145°; C5-C6-N7-O8 -147°	19.76

### FC(F)c1cc(C2CC2)on1

conformer	shape	energy above the lowest (kJ/mol)
1	F1-C2-C4-C5 -56°; C5-C6-C7-C8 144°	0.00
2	F1-C2-C4-C5 -59°; C5-C6-C7-C8 26°	3.79
3	F1-C2-C4-C5 -59°; C5-C6-C7-C8 34°	3.81